Distorted molecules, computed positions (nm) and forces (kJ/mol/nm, ±9). Atoms in the order of the SMILES, hydrogens last

CC[C@@H](N[SiH3])C(=O)O:

Energy above the relaxed shape: 50.2 kJ/mol

19
positions, forces
C 0.2205 -0.0510 0.0699 -4374 2127 -1146
C 0.1184 -0.0817 -0.0505 572 548 2239
C -0.0243 -0.0316 -0.0151 1365 1526 -546
N -0.0269 0.1158 -0.0008 795 -1101 -2435
Si -0.1204 0.1908 0.1157 -1030 1093 252
C -0.1132 -0.0796 -0.1228 -1469 275 -1895
O -0.1518 -0.0151 -0.2197 650 -598 1248
O -0.1471 -0.2094 -0.1073 -852 -267 -1351
H 0.1886 -0.1014 0.1573 -193 -591 843
H 0.2187 0.0582 0.0896 42 -651 -95
H 0.3115 -0.0783 0.0404 3584 -1129 -895
H 0.1518 -0.0305 -0.1394 71 9 -338
H 0.1160 -0.1890 -0.0643 -16 -203 -295
H -0.0555 -0.0735 0.0763 -286 -693 1122
H -0.0255 0.1578 -0.0965 -31 -372 1251
H -0.0872 0.1398 0.2469 250 -215 474
H -0.2659 0.1705 0.0990 -127 -47 39
H -0.0966 0.3367 0.1049 53 -140 79
H -0.2026 -0.2323 -0.1886 996 428 1452

C[C@@H]1CC[C@H](P(C)C)C1:

Energy above the relaxed shape: 201.3 kJ/mol

26
positions, forces
C -0.1717 -0.0174 -0.2778 -3305 -2820 -3076
C -0.0565 -0.0126 -0.1920 112 -2249 945
C -0.0034 -0.1585 -0.1584 3955 3745 -1509
C 0.0788 -0.1229 -0.0325 3008 -3581 -92
C 0.0411 0.0060 0.0222 512 3745 1855
P 0.0081 0.0016 0.2102 -852 33 -1202
C -0.0261 0.1819 0.2412 7691 -1614 3891
C 0.1771 -0.0205 0.2680 824 2644 2432
C -0.0800 0.0458 -0.0557 -2624 1674 -336
H -0.2604 -0.0806 -0.2429 1240 569 293
H -0.2212 0.0714 -0.3056 -124 1565 -33
H -0.1561 -0.0686 -0.3807 369 736 1458
H 0.0193 0.0389 -0.2407 1636 1040 -799
H 0.0663 -0.1982 -0.2424 -1568 322 1383
H -0.0827 -0.2144 -0.1329 -2564 -2305 442
H 0.0689 -0.2039 0.0441 -47 425 -466
H 0.1909 -0.1243 -0.0553 -1357 -23 140
H 0.1218 0.0899 0.0030 -1190 -1526 373
H -0.0282 0.1974 0.3533 -188 -235 -1109
H -0.1084 0.2084 0.2028 -5909 1991 -2865
H 0.0626 0.2446 0.2074 -1122 -576 71
H 0.1834 0.0044 0.3835 -281 -1174 -1968
H 0.2186 -0.1143 0.2396 208 -760 160
H 0.2429 0.0606 0.2317 -161 -346 -371
H -0.1773 -0.0003 -0.0195 1062 277 49
H -0.1053 0.1585 -0.0637 673 -1559 337

C[S@@](=O)C(=O)C=O:

Energy above the relaxed shape: 15.8 kJ/mol

11
positions, forces
C 0.0966 0.0340 -0.1142 1246 -183 -252
S -0.0013 0.1317 -0.0023 128 221 284
O -0.0940 0.2114 -0.0818 -342 567 -405
C -0.1021 -0.0086 0.0569 -130 -456 505
O -0.2195 -0.0146 0.0320 541 -121 179
C -0.0288 -0.1096 0.1508 -4197 -997 -913
O 0.0855 -0.1046 0.1717 3182 282 703
H 0.0327 -0.0183 -0.1846 -112 3 -65
H 0.1635 0.1047 -0.1691 -585 -523 487
H 0.1581 -0.0369 -0.0553 -290 391 -344
H -0.0976 -0.1935 0.1874 559 818 -177

COc1ccc(-c2ccccc2)cc1:

Energy above the relaxed shape: 1039.6 kJ/mol

26
positions, forces
C -0.2477 0.1322 0.3944 6026 2872 727
O -0.2106 0.2018 0.2674 -340 -1719 1644
C -0.1435 0.1242 0.1703 -3899 6467 -285
C -0.1400 0.1953 0.0501 6716 -8106 -891
C -0.0385 0.1327 -0.0461 -5832 3451 2335
C 0.0065 0.0097 -0.0130 1723 -685 -3730
C 0.0804 -0.0462 -0.1270 4716 -4198 -423
C 0.2194 -0.1207 -0.0818 -12666 6540 -38449
C 0.2926 -0.1864 -0.1956 -9287 5749 -2414
C 0.2391 -0.1797 -0.3359 -286 1666 3164
C 0.1139 -0.1037 -0.3622 6173 -5098 -5700
C 0.0368 -0.0576 -0.2740 -1572 3570 8875
C -0.0132 -0.0573 0.1042 -1397 2852 -1955
C -0.1012 0.0035 0.1855 2397 -5451 6222
H -0.1406 0.1049 0.4610 -2889 473 -1963
H -0.2976 0.2006 0.4591 -468 653 -90
H -0.3008 0.0501 0.3757 -1920 -3218 -689
H -0.1825 0.2797 0.0452 -2884 6055 -751
H -0.0454 0.1757 -0.1459 873 -289 136
H 0.2402 -0.1350 -0.0123 9573 -5952 32962
H 0.3667 -0.2397 -0.1758 6349 -4267 1473
H 0.2979 -0.2155 -0.4212 -326 -36 547
H 0.0865 -0.1099 -0.4702 -13 431 969
H -0.0462 0.0023 -0.2959 -1380 347 -391
H 0.0369 -0.1392 0.1296 1598 -3309 719
H -0.0929 -0.0457 0.2934 -985 1202 -2045

CS(=O)(=O)C#CCCl:

Energy above the relaxed shape: 360.3 kJ/mol

13
positions, forces
C -0.1796 -0.1067 -0.0996 1046 -5909 -6204
S -0.1738 -0.0383 0.0420 10807 -11889 8387
O -0.1687 -0.1427 0.1526 49 2136 -3714
O -0.2511 0.0597 0.0687 -10847 12138 1623
C -0.0168 0.0403 0.0476 2698 -910 -563
C 0.1061 0.0600 0.0550 -4620 -284 -552
C 0.2282 0.1218 0.0535 7423 1778 1583
Cl 0.3409 0.1002 -0.0959 -1029 -123 -86
H -0.0920 -0.1970 -0.1201 -2172 2790 955
H -0.1645 -0.0286 -0.1695 134 577 -1096
H -0.2737 -0.1635 -0.1263 720 965 800
H 0.3134 0.0790 0.1243 -2351 227 -738
H 0.2550 0.2327 0.0740 -1856 -1495 -394

Nc1ccc(CC(=O)OC(=O)CCC(=O)O)cc1:

Energy above the relaxed shape: 589.8 kJ/mol

31
positions, forces
N -0.1129 -0.3050 0.0947 4539 1757 -2681
C -0.0948 -0.2047 -0.0238 -5059 -1716 4904
C -0.2103 -0.1154 -0.0367 11940 1192 -5431
C -0.1856 -0.0024 -0.1161 -2261 -480 -1053
C -0.0701 0.0192 -0.1947 1860 -2737 2140
C -0.0410 0.1405 -0.2810 -1488 -51 4749
C 0.0389 0.2428 -0.1976 2270 1946 -4244
O 0.1164 0.3256 -0.2489 -2235 -2253 1612
O 0.0145 0.2412 -0.0660 35 -518 1326
C 0.1064 0.1733 0.0100 4540 150 -2357
O 0.2138 0.1238 -0.0436 -5111 1884 2885
C 0.0698 0.1988 0.1533 -243 -8784 -8
C 0.1568 0.0786 0.2456 -5116 6308 651
C 0.1093 -0.0440 0.2184 -1035 -13553 -1691
O 0.1831 -0.1506 0.1837 -2198 5327 953
O -0.0219 -0.0848 0.2463 1639 5343 1090
C 0.0329 -0.0788 -0.1649 3114 390 -2548
C 0.0256 -0.1937 -0.0787 732 2012 -2033
H -0.2011 -0.3448 0.1000 -1588 -1143 -215
H -0.0307 -0.3714 0.0789 -2046 636 739
H -0.2918 -0.1243 0.0031 -8287 -1390 4424
H -0.2819 0.0493 -0.1370 1003 478 135
H 0.0068 0.1092 -0.3639 1459 -303 -2848
H -0.1409 0.1782 -0.2920 -302 777 -860
H 0.0927 0.2843 0.1933 1107 4810 1572
H -0.0332 0.1620 0.1722 389 880 -323
H 0.2488 0.0848 0.2211 6063 364 -1692
H 0.1466 0.1043 0.3491 -386 165 546
H -0.0485 -0.1677 0.2131 205 -2287 -1122
H 0.1428 -0.0706 -0.2250 -3079 93 1595
H 0.1081 -0.2641 -0.0592 -462 701 -218